**Electron affinities of radicals (computed, isolated molecules, 298.15 K, ±0.5 kcal/mol)**

radical,anion,electron affinity (kcal/mol)
O=C([CH]S)C=CCCl,O=C(C=CCCl)[CH-]S,50.5
O=C(C=CCCl)C[S],O=C(C=CCCl)C[S-],63.3